Distorted molecules: computed positions (Å), displacements from the relaxed shape (Å), forces (eV/Å, ±0.009) and work on the way back, half of force times distance (eV); atoms in the order of the SMILES, hydrogens last

CC(C)(C)CCc1ccc(Cl)cc1

30
positions, displacements, forces, work
C 0.658 0.716 2.768 0.000 0.000 0.000 0.024 0.020 0.023 0.000
C 1.397 0.822 1.435 0.000 0.000 0.000 0.023 0.098 -0.036 0.000
C 2.563 -0.164 1.415 0.000 0.000 0.000 -0.028 0.001 0.021 0.000
C 1.943 2.241 1.284 0.000 0.000 0.000 0.045 -0.004 0.010 0.000
C 0.443 0.561 0.261 0.000 0.000 0.000 0.597 -1.098 -0.075 0.000
C -0.094 -0.924 0.191 0.094 -0.091 -0.009 -7.256 6.455 1.022 0.639
C -1.113 -0.956 -0.979 0.000 0.000 0.000 1.177 -0.667 0.294 0.000
C -2.450 -0.573 -0.880 0.000 0.000 0.000 0.217 0.034 0.262 0.000
C -3.302 -0.635 -1.977 0.000 0.000 0.000 0.068 0.026 0.032 0.000
C -2.806 -1.087 -3.191 0.000 0.000 0.000 -0.003 -0.011 -0.027 0.000
Cl -3.859 -1.177 -4.564 0.000 0.000 0.000 -0.010 0.001 -0.004 0.000
C -1.480 -1.473 -3.322 0.000 0.000 0.000 0.054 -0.007 -0.046 0.000
C -0.643 -1.403 -2.213 0.000 0.000 0.000 -0.196 0.026 -0.155 0.000
H 1.323 0.978 3.592 0.000 0.000 0.000 -0.008 -0.004 -0.015 0.000
H -0.193 1.399 2.795 0.000 0.000 0.000 -0.005 0.004 -0.002 0.000
H 0.291 -0.293 2.948 0.000 0.000 0.000 -0.004 -0.013 -0.003 0.000
H 2.233 -1.184 1.610 0.000 0.000 0.000 0.001 0.008 0.002 0.000
H 3.294 0.097 2.182 0.000 0.000 0.000 0.006 0.001 0.007 0.000
H 3.069 -0.148 0.449 0.000 0.000 0.000 0.020 0.008 -0.024 0.000
H 2.625 2.481 2.100 0.000 0.000 0.000 -0.001 0.018 0.004 0.000
H 2.488 2.349 0.344 0.000 0.000 0.000 -0.008 -0.004 0.016 0.000
H 1.133 2.971 1.291 0.000 0.000 0.000 -0.014 0.018 0.001 0.000
H -0.361 1.304 0.292 0.000 0.000 0.000 -0.164 -0.393 -0.001 0.000
H 0.985 0.734 -0.674 0.000 0.000 0.000 0.040 0.116 0.012 0.000
H 0.592 -1.591 0.123 0.000 0.000 0.000 4.379 -4.239 -0.486 0.000
H -0.744 -1.033 1.117 0.000 0.000 0.000 1.074 -0.368 -0.843 0.000
H -2.834 -0.222 0.069 0.000 0.000 0.000 -0.033 -0.016 0.026 0.000
H -4.339 -0.345 -1.893 0.000 0.000 0.000 0.007 0.007 0.005 0.000
H -1.113 -1.827 -4.274 0.000 0.000 0.000 -0.009 0.006 -0.008 0.000
H 0.390 -1.707 -2.312 0.000 0.000 0.000 0.008 -0.018 -0.012 0.000

Sum of the work: 0.639 eV. Energy above the relaxed shape: 0.584 eV

[C-]#[N+]CC1CC1

13
positions, displacements, forces, work
C 2.063 -0.842 1.560 -0.010 0.011 -0.028 7.848 -2.831 0.477 0.061
N 1.026 -0.463 1.501 0.051 0.001 0.004 -9.184 3.140 -0.636 0.234
C -0.361 0.003 1.328 -0.001 -0.004 -0.002 1.385 0.220 0.388 0.002
C -0.690 0.222 -0.116 0.011 -0.023 0.005 -1.195 1.307 -0.262 0.022
C 0.334 0.800 -1.078 0.015 0.015 -0.003 -0.603 -1.619 0.885 0.018
C -0.176 -0.658 -1.177 -0.024 -0.019 0.022 1.777 0.040 0.319 0.018
H -0.451 0.939 1.893 0.009 0.010 -0.009 0.049 -0.244 -0.147 0.000
H -1.023 -0.724 1.773 0.007 0.011 0.010 -0.045 -0.311 0.139 0.001
H -1.729 0.636 -0.236 -0.012 0.045 0.013 1.147 -0.631 0.145 0.020
H 0.006 1.487 -1.809 0.018 -0.013 0.004 -0.318 0.520 -0.543 0.007
H 1.319 0.940 -0.699 -0.001 0.002 0.002 0.528 0.040 0.151 0.000
H 0.552 -1.458 -0.908 0.007 -0.049 -0.004 -0.786 0.800 -0.262 0.022
H -0.794 -0.833 -2.012 0.009 0.061 0.008 -0.602 -0.432 -0.654 0.019

Sum of the work: 0.425 eV. Energy above the relaxed shape: 0.417 eV

NC(=O)/C=C/C=N\[C@H]1CO1

18
positions, displacements, forces, work
N 2.421 1.802 -0.162 -0.035 0.026 -0.023 -0.993 2.365 -3.907 -0.093
C 2.586 1.079 0.871 0.085 -0.067 -0.196 0.176 -1.684 9.049 0.823
O 3.463 1.313 1.829 0.015 0.068 0.003 -2.609 -1.301 -4.301 0.070
C 1.331 0.159 1.324 -0.011 -0.123 -0.091 0.797 0.168 1.644 0.090
C 0.300 -0.282 0.580 -0.143 -0.089 0.038 5.401 3.170 -3.125 0.587
C -0.814 -1.177 0.974 -0.183 -0.104 -0.031 22.603 9.095 25.463 2.936
N -1.448 -1.356 0.190 0.132 0.250 -0.147 -17.810 -11.963 0.719 2.724
C -1.702 -1.326 -0.868 0.047 0.043 0.180 -7.109 -0.400 -29.059 2.791
C -2.698 -0.366 -1.597 0.060 0.065 -0.077 -0.045 0.159 6.757 0.256
O -1.338 -0.144 -1.563 0.019 -0.012 0.094 1.481 3.210 -2.262 0.112
H 3.148 2.520 -0.301 -0.043 0.087 0.027 -1.006 -0.511 -0.154 0.003
H 1.451 1.863 -0.584 -0.138 -0.019 0.047 2.099 -0.006 0.516 0.133
H 1.287 -0.049 2.463 -0.009 -0.063 0.000 0.572 0.435 -1.882 0.016
H 0.616 0.097 -0.687 0.118 0.058 -0.176 -1.819 -1.741 3.707 0.484
H -0.686 -1.350 2.118 -0.084 -0.031 0.053 -1.021 -0.732 -1.323 -0.019
H -1.534 -2.147 -1.776 -0.001 0.100 -0.130 -0.229 0.892 3.339 0.172
H -3.361 0.131 -0.785 -0.086 -0.041 0.001 1.176 -0.190 -1.663 0.048
H -3.149 -0.624 -2.443 0.130 -0.007 0.007 -1.664 -0.967 -3.521 0.117

Sum of the work: 11.248 eV. Energy above the relaxed shape: 10.723 eV

[SiH3]c1nccc([C@H]2CO2)n1

18
positions, displacements, forces, work
Si 1.584 -1.612 2.486 -0.011 0.000 -0.019 0.466 -0.343 0.294 0.005
C 0.930 -0.328 1.300 -0.002 0.009 0.019 -0.100 -0.361 -0.829 0.009
N 1.203 0.947 1.560 0.018 -0.006 0.010 -0.632 1.144 -1.065 0.014
C 0.742 1.870 0.630 -0.002 0.025 -0.029 0.418 -2.703 1.462 0.055
C 0.052 1.459 -0.481 0.000 -0.019 0.002 -0.158 1.870 -0.722 0.018
C -0.116 0.112 -0.688 0.047 -0.006 -0.019 -0.140 -1.593 0.598 0.004
C -0.847 -0.452 -1.821 0.063 -0.047 0.018 -2.854 3.830 -1.044 0.189
C -2.257 0.113 -2.169 0.005 0.028 -0.039 1.190 -0.173 1.773 0.034
O -1.136 0.529 -2.906 0.007 0.012 -0.005 0.154 -0.746 0.459 0.005
N 0.301 -0.817 0.189 0.022 -0.023 -0.011 0.300 0.947 0.336 0.009
H 3.010 -1.921 2.127 0.019 0.008 -0.021 -0.467 0.078 0.092 0.005
H 0.768 -2.851 2.402 -0.007 -0.020 -0.020 0.128 0.226 0.026 0.003
H 1.546 -1.021 3.838 -0.003 0.024 -0.023 0.002 -0.131 -0.014 0.001
H 0.942 2.863 0.900 -0.016 -0.021 0.028 0.148 1.233 -0.024 0.014
H -0.329 2.206 -1.199 -0.036 0.006 0.009 0.237 -0.647 0.368 0.005
H -0.639 -1.397 -2.159 0.004 0.012 -0.020 0.617 -2.029 -0.611 0.005
H -2.966 -0.563 -2.630 -0.008 -0.003 0.018 0.106 0.068 -0.256 0.003
H -2.703 0.852 -1.448 -0.014 0.011 0.034 0.588 -0.667 -0.843 0.022

Sum of the work: 0.403 eV. Energy above the relaxed shape: 0.418 eV

C=C(C)[C@H](Br)CC

18
positions, displacements, forces, work
C -0.167 -0.427 2.115 0.000 0.000 0.000 0.035 0.060 0.073 0.000
C 0.450 -0.166 0.959 0.000 0.000 0.000 0.367 -0.009 -0.182 0.000
C 1.394 0.987 0.794 0.000 0.000 0.000 3.024 -1.212 -1.262 0.000
C 0.179 -1.027 -0.235 0.000 0.000 0.000 0.035 0.015 -0.026 0.000
Br 1.799 -2.077 -0.648 0.000 0.000 0.000 -0.032 -0.045 -0.015 0.000
C -0.236 -0.272 -1.488 0.000 0.000 0.000 -0.011 -0.022 0.016 0.000
C -1.532 0.499 -1.260 0.000 0.000 0.000 -0.013 -0.019 -0.019 0.000
H -0.002 0.189 2.988 0.000 0.000 0.000 0.009 -0.023 -0.005 0.000
H -0.844 -1.264 2.214 0.000 0.000 0.000 -0.020 0.017 -0.022 0.000
H 1.566 1.481 1.747 0.000 0.000 0.000 0.254 -0.087 -0.065 0.000
H 0.994 1.723 0.095 0.000 0.000 0.000 0.272 -0.098 -0.134 0.000
H 2.637 0.545 0.277 0.287 -0.102 -0.119 -3.934 1.405 1.627 0.733
H -0.559 -1.784 0.016 0.000 0.000 0.000 -0.007 -0.014 -0.001 0.000
H -0.363 -0.990 -2.297 0.000 0.000 0.000 0.006 0.006 0.001 0.000
H 0.565 0.403 -1.786 0.000 0.000 0.000 0.014 0.003 0.000 0.000
H -2.337 -0.175 -0.965 0.000 0.000 0.000 -0.003 0.003 0.001 0.000
H -1.420 1.243 -0.474 0.000 0.000 0.000 0.001 0.017 0.008 0.000
H -1.838 1.008 -2.172 0.000 0.000 0.000 0.003 0.002 0.004 0.000

Sum of the work: 0.733 eV. Energy above the relaxed shape: 0.990 eV